Bond strengths, calculated (isolated molecules, 298.15 K, ±0.6 kcal/mol)

**C=CC(OCC=CCC(=O)O)P(C)C**

bond	radicals formed	bond dissociation enthalpy (kcal/mol)
C-P	C=C[CH]OCC=CCC(=O)O + C[P]C	55.6
C-O	C=CC([O])P(C)C + [CH2]C=CCC(=O)O	61.3
C-O	C=C[CH]P(C)C + [O]CC=CCC(=O)O	69.9
C-P	C=CC(OCC=CCC(=O)O)[P]C + methyl radical, [CH3]	74.8
C-C	[CH2]C=CCOC(C=C)P(C)C + O=[C]O	77.8
C-H	C=CC(O[CH]C=CCC(=O)O)P(C)C + hydrogen atom, [H]	80.3
C-H	C=CC(OCC=C[CH]C(=O)O)P(C)C + hydrogen atom, [H]	80.8
C-H	C=C[C](OCC=CCC(=O)O)P(C)C + hydrogen atom, [H]	82.7
C-C	vinyl radical, [CH]=C + CP(C)[CH]OCC=CCC(=O)O	93.7
C-C	[CH]=CCOC(C=C)P(C)C + [CH2]C(=O)O	97.6
C-H	[CH2]P(C)C(C=C)OCC=CCC(=O)O + hydrogen atom, [H]	98.0
C-C	[CH2]OC(C=C)P(C)C + [CH]=CCC(=O)O	98.3
C-H	C=[C]C(OCC=CCC(=O)O)P(C)C + hydrogen atom, [H]	108.3
C-O	C=CC(OCC=CC[C]=O)P(C)C + hydroxyl radical, [OH]	108.9
C-H	C=CC(OCC=[C]CC(=O)O)P(C)C + hydrogen atom, [H]	109.2
O-H	C=CC(OCC=CCC([O])=O)P(C)C + hydrogen atom, [H]	109.3
C-H	C=CC(OC[C]=CCC(=O)O)P(C)C + hydrogen atom, [H]	109.8
C-H	[CH]=CC(OCC=CCC(=O)O)P(C)C + hydrogen atom, [H]	110.9

**CN(C)CS(C)(=O)=O**

bond	radicals formed	bond dissociation enthalpy (kcal/mol)
C-S	CN(C)C[S](=O)=O + methyl radical, [CH3]	63.3
C-S	[CH2]N(C)C + C[S](=O)=O	63.3
C-N	methyl radical, [CH3] + C[N]CS(C)(=O)=O	78.6
C-N	C[N]C + [CH2]S(C)(=O)=O	82.0
C-H	CN(C)[CH]S(C)(=O)=O + hydrogen atom, [H]	90.2
C-H	[CH2]N(C)CS(C)(=O)=O + hydrogen atom, [H]	92.0
C-H	[CH2]S(=O)(=O)CN(C)C + hydrogen atom, [H]	104.5

**O=C1C=C(Oc2ccccc2)C(=O)O1**

bond	radicals formed	bond dissociation enthalpy (kcal/mol)
C-O	[O]C1=CC(=O)OC1=O + phenyl radical, [c]1ccccc1	86.8
C-O	O=C1[C]=CC(=O)O1 + phenoxy radical, [O]c1ccccc1	88.3
C-H	O=C1C=C(Oc2c[c]ccc2)C(=O)O1 + hydrogen atom, [H]	113.4
C-H	O=C1C=C(Oc2cc[c]cc2)C(=O)O1 + hydrogen atom, [H]	113.7
C-H	O=C1C=C(Oc2[c]cccc2)C(=O)O1 + hydrogen atom, [H]	113.9
C-H	O=C1[C]=C(Oc2ccccc2)C(=O)O1 + hydrogen atom, [H]	121.0

**CC(C)c1ccc(Cl)c(C#N)c1C(F)C(=O)c1nsc(Cl)n1**

bond	radicals formed	bond dissociation enthalpy (kcal/mol)
C-C	CC(C)c1ccc(Cl)c(C#N)c1[CH]F + O=[C]c1nsc(Cl)n1	74.0
C-C	methyl radical, [CH3] + C[CH]c1ccc(Cl)c(C#N)c1C(F)C(=O)c1nsc(Cl)n1	76.5
C-H	CC(C)c1ccc(Cl)c(C#N)c1[C](F)C(=O)c1nsc(Cl)n1 + hydrogen atom, [H]	89.7
C-H	C[C](C)c1ccc(Cl)c(C#N)c1C(F)C(=O)c1nsc(Cl)n1 + hydrogen atom, [H]	91.2
C-C	CC(C)c1[c]c(C#N)c(Cl)cc1 + O=C([CH]F)c1nsc(Cl)n1	93.0
C-Cl	CC(C)c1ccc(Cl)c(C#N)c1C(F)C(=O)c1n[c]sn1 + chlorine atom, [Cl]	93.9
C-C	CC(C)c1ccc(Cl)c(C#N)c1C(F)[C]=O + Clc1n[c]ns1	96.4
C-Cl	CC(C)c1cc[c]c(C#N)c1C(F)C(=O)c1nsc(Cl)n1 + chlorine atom, [Cl]	96.7
C-F	CC(C)c1ccc(Cl)c(C#N)c1[CH]C(=O)c1nsc(Cl)n1 + fluorine atom, [F]	96.9
C-H	[CH2]C(C)c1ccc(Cl)c(C#N)c1C(F)C(=O)c1nsc(Cl)n1 + hydrogen atom, [H]	101.8
C-C	isopropyl radical, C[CH]C + N#Cc1c(C(F)C(=O)c2nsc(Cl)n2)[c]ccc1Cl	102.8
C-H	CC(C)c1[c]cc(Cl)c(C#N)c1C(F)C(=O)c1nsc(Cl)n1 + hydrogen atom, [H]	112.2
C-H	CC(C)c1c[c]c(Cl)c(C#N)c1C(F)C(=O)c1nsc(Cl)n1 + hydrogen atom, [H]	114.7
C-C	CC(C)c1ccc(Cl)[c]c1C(F)C(=O)c1nsc(Cl)n1 + [C]#N	132.7